Bonds broken and formed, calculated (isolated molecules, 298.15 K, bond dissociation enthalpies in kJ/mol, machine-learned potential, ±2 kJ/mol):

C1COC2NCOC2C1 + CCl (chloromethane) → C (methane) + ClC12CCCOC1NCO2
Broken: H-C in C1COC2NCOC2C1 396.5, C-Cl in CCl (chloromethane) 349.7
Formed: H-C in C (methane) 438.0, C-Cl in ClC12CCCOC1NCO2 352.5
ΔH = 746.2 - 790.5 = -44.3 kJ/mol